Tautomeric equilibria (computed, gas phase, 298.15 K, machine-learned potential, ±1.9 kJ/mol):

tautomer A: tautomer B | ΔH (A to B) (kJ/mol) | ΔG (A to B) (kJ/mol)
- O=[N+]([O-])C1CCC(F)CC1: [O-][N+](O)=C1CCC(F)CC1 | 49.0 | 48.2